Computed electron affinities of radicals (isolated molecules, 298.15 K, ±0.6 kcal/mol)

radical	anion	electron affinity (kcal/mol)
[CH2]C(=O)NC1CCCC(OS(C)(=O)=O)C1	[CH2-]C(=O)NC1CCCC(OS(C)(=O)=O)C1	41.3
CC(=O)[N]C1CCCC(OS(C)(=O)=O)C1	CC(=O)[N-]C1CCCC(OS(C)(=O)=O)C1	75.8
[CH2]S(=O)(=O)OC1CCCC(NC(C)=O)C1	[CH2-]S(=O)(=O)OC1CCCC(NC(C)=O)C1	64.9